Distorted molecules: calculated positions (Å), displacements from the relaxed shape (Å), forces (eV/Å, ±0.009) and work on the way back, half of force times distance (eV); atoms in the order of the SMILES, hydrogens last

## O=[N+]([O-])[C@@H]1C=N1

atom  x (Å)   y (Å)   z (Å)   dx (Å)  dy (Å)  dz (Å)  Fx (eV/Å)  Fy (eV/Å)  Fz (eV/Å)  work (eV)
O1    2.170   0.148   -0.129  -0.057  0.023   -0.056  9.128      -1.136     3.967      0.384
N2    1.108   0.267   -0.449  0.033   -0.008  -0.003  -7.298     0.107      -3.251     0.116
O3    0.809   0.678   -1.567  0.093   -0.019  -0.035  -1.677     0.269      -0.111     0.079
C4    0.017   -0.246  0.503   -0.008  -0.139  -0.018  5.933      3.061      2.082      0.255
C5    -1.187  -0.318  0.001   0.111   0.021   -0.021  -7.851     -1.517     -2.091     0.430
N6    -1.162  0.808   0.582   0.017   0.015   0.032   0.903      -1.558     -0.557     0.013
H7    0.512   -0.504  1.442   0.057   -0.023  0.007   -0.427     -0.426     -0.451     0.009
H8    -1.973  -1.009  -0.447  0.046   -0.046  0.029   1.287      1.199      0.412      -0.008

Sum of the work: 1.278 eV. Energy above the relaxed shape: 1.185 eV

## CN(C)[C@@H](F)CC(C)(C)C

atom  x (Å)   y (Å)   z (Å)   dx (Å)  dy (Å)  dz (Å)  Fx (eV/Å)  Fy (eV/Å)  Fz (eV/Å)  work (eV)
C1    -1.939  1.463   -0.344  0.013   -0.014  -0.009  -0.949     0.860      0.424      0.014
N2    -0.575  1.430   -0.758  -0.010  0.005   0.016   0.795      -0.278     -0.658     0.010
C3    -0.262  2.525   -1.657  0.006   0.000   0.023   -0.836     -0.919     -1.639     0.021
C4    0.380   1.287   0.267   -0.010  -0.013  0.009   1.888      0.788      -1.405     0.021
F5    0.355   2.394   1.110   0.022   -0.025  -0.031  -0.296     0.923      0.932      0.029
C6    0.281   0.091   1.135   0.001   0.017   -0.008  0.890      -0.980     0.217      0.009
C7    0.497   -1.277  0.466   0.003   0.020   -0.010  -0.843     -0.747     0.314      0.010
C8    0.718   -2.304  1.583   -0.006  0.008   -0.012  0.808      -0.133     -0.610     -0.001
C9    1.719   -1.280  -0.409  -0.001  -0.005  0.025   0.712      0.625      -1.147     0.016
C10   -0.766  -1.742  -0.355  -0.040  -0.006  -0.023  3.368      0.189      0.800      0.077
H11   -2.186  0.602   0.271   0.009   -0.003  0.006   -0.042     0.006      -0.034     0.000
H12   -2.156  2.396   0.236   0.014   0.018   -0.012  -0.046     -0.604     -0.281     0.004
H13   -2.589  1.465   -1.231  0.005   -0.004  -0.017  0.187      -0.080     0.272      0.002
H14   -0.923  2.459   -2.567  -0.003  0.003   -0.017  0.508      0.039      0.935      0.009
H15   -0.385  3.489   -1.234  0.028   -0.016  -0.022  -0.255     1.038      0.647      0.019
H16   0.746   2.456   -2.027  -0.019  0.006   -0.011  0.467      -0.210     0.032      0.005
H17   1.420   1.413   -0.199  0.041   0.052   -0.006  -1.413     -0.685     0.383      0.048
H18   1.065   0.200   1.896   0.017   -0.006  -0.012  -0.114     0.091      -0.148     0.000
H19   -0.641  0.094   1.675   0.035   0.008   0.007   -0.731     0.020      0.325      0.012
H20   0.855   -3.322  1.187   0.006   -0.007  0.004   -0.094     0.348      0.044      0.001
H21   -0.081  -2.311  2.273   0.043   0.022   -0.009  -1.186     -0.095     0.688      0.030
H22   1.591   -2.059  2.178   -0.027  0.008   0.008   0.356      0.065      -0.058     0.005
H23   2.633   -0.896  0.077   0.030   0.019   -0.023  -0.442     -0.206     0.107      0.010
H24   1.569   -0.641  -1.296  0.012   -0.006  0.006   -0.017     -0.149     0.242      -0.001
H25   1.951   -2.270  -0.808  0.016   0.010   -0.010  -0.110     -0.068     0.214      0.002
H26   -0.530  -2.706  -0.745  0.023   0.020   0.012   -0.047     -0.667     -0.512     0.010
H27   -1.570  -1.808  0.279   0.042   -0.011  -0.024  -2.038     -0.170     1.440      0.059
H28   -0.919  -1.032  -1.099  0.010   0.010   0.047   -0.523     0.999      -1.525     0.033

Sum of the work: 0.456 eV. Energy above the relaxed shape: 0.454 eV

## C#CCC(=S)c1ccc(C(F)(F)F)cc1

atom  x (Å)   y (Å)   z (Å)   dx (Å)  dy (Å)  dz (Å)  Fx (eV/Å)  Fy (eV/Å)  Fz (eV/Å)  work (eV)
C1    -0.488  -3.853  -0.691  0.037   -0.109  -0.035  -8.681     10.100     -1.300     0.688
C2    -1.283  -2.850  -0.760  0.045   0.010   0.048   3.480      -4.301     0.024      -0.057
C3    -2.241  -1.743  -0.983  0.063   0.038   -0.020  -2.020     -1.359     -0.163     0.088
C4    -2.150  -0.651  0.071   0.029   0.076   -0.054  -1.831     -1.150     0.377      0.080
S5    -3.425  -0.434  1.104   0.007   0.035   -0.026  0.600      -0.012     -0.627     -0.010
C6    -0.918  0.042   0.155   -0.008  0.010   -0.044  1.652      1.535      1.776      0.038
C7    -0.595  0.834   1.288   0.054   -0.040  -0.001  -1.487     0.619      0.390      0.053
C8    0.572   1.619   1.345   0.045   0.021   -0.013  -1.572     -0.322     2.041      0.052
C9    1.480   1.468   0.320   0.015   -0.027  -0.011  -0.268     0.125      0.054      0.004
C10   2.694   2.285   0.424   -0.041  -0.001  -0.013  3.226      -0.087     1.613      0.077
F11   3.501   1.886   1.591   0.062   -0.049  0.070   -1.870     0.757      -2.300     0.157
F12   3.544   2.132   -0.614  0.016   0.012   0.009   -0.809     0.368      0.655      0.001
F13   2.450   3.590   0.617   -0.036  -0.008  0.068   0.175      -0.865     -0.313     0.010
C14   1.223   0.619   -0.756  -0.003  -0.049  0.000   0.899      1.050      0.954      0.027
C15   0.051   -0.071  -0.813  0.006   -0.008  0.004   -0.246     -0.721     -1.249     0.000
H16   0.158   -4.517  -0.543  -0.022  0.010   -0.020  4.886      -5.195     1.088      0.091
H17   -3.312  -2.186  -0.882  -0.001  0.001   0.043   1.794      0.733      -0.301     0.007
H18   -2.156  -1.367  -2.027  0.019   -0.058  -0.087  0.067      -0.074     0.700      0.028
H19   -1.441  0.876   2.041   -0.059  -0.071  -0.038  1.511      0.172      -0.671     0.038
H20   0.732   2.272   2.269   0.011   0.031   0.065   -0.009     -0.971     -1.671     0.069
H21   1.988   0.574   -1.485  0.033   -0.014  0.062   0.339      -0.350     -0.822     0.017
H22   -0.142  -0.714  -1.652  -0.028  -0.001  0.011   0.168      -0.052     -0.257     0.004

Sum of the work: 1.462 eV. Energy above the relaxed shape: 1.451 eV

## CC(=O)C[C@@H]1CC[C@H]1[C@H]1CO1

atom  x (Å)   y (Å)   z (Å)   dx (Å)  dy (Å)  dz (Å)  Fx (eV/Å)  Fy (eV/Å)  Fz (eV/Å)  work (eV)
C1    1.438   0.680   -2.695  0.030   0.016   -0.047  -3.199     -1.879     -0.741     0.046
C2    1.867   0.242   -1.346  -0.002  0.099   -0.035  -0.826     0.107      0.620      0.005
O3    2.250   -0.885  -1.290  -0.120  0.070   -0.099  1.105      -1.903     1.402      0.202
C4    1.623   1.142   -0.043  0.007   0.123   0.063   1.790      -3.475     -1.240     0.247
C5    0.267   0.890   0.399   0.082   0.063   0.024   -0.670     -2.285     2.208      0.073
C6    -0.226  1.362   1.776   0.006   -0.026  0.026   2.552      -3.984     -0.778     -0.049
C7    -1.170  0.132   1.870   -0.060  0.000   -0.071  10.007     -1.532     1.828      0.365
C8    -0.152  -0.643  0.794   0.099   -0.068  -0.077  -2.964     3.052      0.775      0.280
C9    -0.954  -1.478  -0.268  -0.050  0.007   -0.148  2.531      6.236      6.841      0.548
C10   -2.123  -1.976  0.108   0.051   0.178   -0.046  -6.311     -9.552     2.872      1.077
O11   -2.150  -0.972  -0.715  -0.023  0.028   -0.022  -0.932     4.358      -3.460     -0.110
H12   1.609   -0.092  -3.538  0.010   -0.018  -0.117  -0.069     1.064      1.813      0.116
H13   1.995   1.517   -2.877  0.067   -0.076  0.005   0.727      2.727      -1.084     0.082
H14   0.281   0.829   -2.624  -0.061  -0.062  -0.016  2.035      0.378      -0.379     0.071
H15   2.227   0.701   0.771   -0.084  -0.021  0.091   0.582      0.721      -0.698     0.064
H16   1.833   2.109   -0.350  0.048   0.040   0.005   0.472      2.143      0.111      -0.054
H17   -0.409  1.206   -0.297  0.120   0.046   0.086   -2.066     0.744      -1.935     0.190
H18   -0.654  2.236   1.778   0.063   -0.125  0.003   -2.586     4.858      -0.098     0.385
H19   0.615   1.462   2.470   0.001   0.075   0.033   -0.187     -0.728     0.213      0.024
H20   -2.014  0.393   1.587   0.104   0.092   0.021   -7.845     1.837      -3.044     0.355
H21   -1.150  -0.182  2.874   0.004   0.133   -0.057  -0.388     -1.159     1.041      0.108
H22   0.602   -1.109  1.445   0.002   -0.023  0.119   -0.149     -0.333     -0.887     0.049
H23   -0.312  -1.895  -0.777  -0.072  0.050   0.068   5.425      -4.408     -6.278     0.519
H24   -2.422  -3.078  -0.391  -0.008  0.002   -0.042  0.535      2.691      1.241      0.026
H25   -2.590  -1.911  1.102   0.067   0.080   -0.008  0.433      0.322      -0.344     -0.029

Sum of the work: 4.588 eV. Energy above the relaxed shape: 4.437 eV